Calculated positions (Å) and forces (eV/Å, ±0.009), distorted molecules. Atoms in the order of the SMILES, hydrogens last

**CC(=O)C/C=C/C=C\C=C/C(N)=O**

Energy above the relaxed shape: 1.280 eV

{"atoms": ["C", "C", "O", "C", "C", "C", "C", "C", "C", "C", "C", "N", "O", "H", "H", "H", "H", "H", "H", "H", "H", "H", "H", "H", "H", "H"],
 "positions": [[2.196, 2.73, -0.491], [1.007, 2.22, 0.269], [-0.124, 2.581, 0.018], [1.296, 1.198, 1.361], [0.225, 0.331, 1.628], [-0.158, -0.795, 1.267], [-1.431, -1.487, 1.377], [-1.88, -2.382, 0.475], [-1.189, -2.804, -0.748], [-0.516, -2.056, -1.638], [-0.293, -0.578, -1.616], [-1.386, 0.205, -1.469], [0.834, -0.128, -1.768], [2.466, 1.954, -1.21], [1.938, 3.639, -1.024], [3.047, 2.895, 0.167], [1.722, 1.752, 2.203], [2.074, 0.527, 0.993], [-0.702, 0.958, 2.291], [0.609, -1.271, 0.668], [-2.066, -1.241, 2.22], [-2.821, -2.879, 0.676], [-1.242, -3.867, -0.958], [-0.005, -2.552, -2.454], [-1.216, 1.167, -1.21], [-2.233, -0.22, -1.14]],
 "forces": [[0.013, -0.006, 0.04], [-0.241, 0.081, -0.137], [0.091, -0.044, 0.004], [2.822, 0.192, -1.265], [-5.521, 7.346, 6.033], [0.044, -5.741, -2.756], [-0.103, 0.229, 0.155], [0.106, 0.087, 0.022], [-0.007, -0.039, -0.025], [0.017, 0.0, -0.026], [-0.009, 0.003, 0.001], [0.053, 0.022, 0.006], [-0.008, 0.004, -0.001], [-0.007, 0.001, 0.021], [-0.009, 0.008, 0.005], [0.011, -0.003, 0.002], [-0.246, -0.199, 0.123], [0.682, 0.398, -0.253], [2.429, -1.594, -1.681], [-0.09, -0.776, -0.335], [0.028, 0.017, 0.027], [0.009, 0.014, 0.018], [-0.001, 0.02, 0.006], [-0.017, 0.005, 0.014], [-0.017, -0.018, -0.006], [-0.028, -0.005, 0.006]]}

**CS(=O)(=O)[C@H]1CCO1**

Energy above the relaxed shape: 3.927 eV

{"atoms": ["C", "S", "O", "O", "C", "C", "C", "O", "H", "H", "H", "H", "H", "H", "H", "H"],
 "positions": [[-0.686, -0.834, 2.183], [-1.23, -0.206, 0.536], [-2.264, -0.774, 0.061], [-1.312, 1.221, 0.726], [0.208, -0.408, -0.648], [0.424, 0.655, -1.704], [1.575, 1.049, -0.942], [1.402, 0.0, 0.079], [-0.759, -1.866, 1.988], [-1.5, -0.482, 2.799], [0.278, -0.334, 2.42], [0.253, -1.444, -0.635], [0.505, 0.13, -2.633], [-0.578, 1.133, -1.806], [2.248, 1.319, -1.524], [1.325, 2.151, -0.442]],
 "forces": [[-0.04, 1.562, -2.059], [14.724, 10.873, 6.309], [-14.351, -9.187, -6.377], [0.148, 0.225, 0.199], [-0.007, 0.257, 3.832], [-5.214, -2.839, -1.258], [-6.885, 3.73, 7.213], [1.153, 0.928, -1.626], [0.617, -1.486, 0.701], [-0.12, 0.031, 0.293], [-0.686, -0.862, -0.167], [0.093, -2.171, -1.631], [0.935, 0.032, -0.796], [1.233, 0.956, 0.275], [7.87, 0.614, -4.256], [0.534, -2.663, -0.654]]}

**C#C[C@H]1COC(=O)[C@H]1C(=O)OC**

Energy above the relaxed shape: 0.470 eV

{"atoms": ["C", "C", "C", "C", "O", "C", "O", "C", "C", "O", "O", "C", "H", "H", "H", "H", "H", "H", "H", "H"],
 "positions": [[-1.657, 2.311, -0.401], [-0.735, 1.824, 0.2], [0.365, 1.214, 0.934], [-0.065, 0.549, 2.248], [0.978, -0.39, 2.538], [1.624, -0.75, 1.408], [2.584, -1.645, 1.38], [1.079, 0.049, 0.225], [0.1, -0.813, -0.538], [-0.769, -1.462, -0.015], [0.306, -0.74, -1.853], [-0.62, -1.509, -2.636], [-2.469, 2.746, -0.93], [1.115, 1.974, 1.157], [-1.004, 0.014, 2.128], [-0.125, 1.249, 3.075], [1.889, 0.365, -0.424], [-1.632, -1.154, -2.469], [-0.555, -2.559, -2.363], [-0.321, -1.358, -3.667]],
 "forces": [[-0.071, 0.034, -0.046], [0.082, -0.061, 0.05], [-0.019, 0.012, 0.057], [-0.1, 0.126, -0.083], [0.613, -0.485, -0.49], [4.17, -3.941, 0.276], [-4.995, 4.657, 0.17], [0.304, -0.236, 0.071], [-0.044, -0.09, -0.098], [0.003, 0.037, 0.017], [0.009, 0.01, 0.063], [0.016, -0.013, -0.05], [0.016, -0.005, 0.009], [0.005, -0.008, -0.004], [0.017, -0.024, 0.003], [0.023, -0.022, 0.014], [-0.014, -0.006, 0.0], [-0.002, 0.001, 0.005], [-0.001, 0.016, 0.0], [-0.011, -0.003, 0.038]]}

**C=CC=C=Cc1ccco1**

Energy above the relaxed shape: 0.598 eV

{"atoms": ["C", "C", "C", "C", "C", "C", "C", "C", "C", "O", "H", "H", "H", "H", "H", "H", "H", "H"],
 "positions": [[2.674, 1.554, 2.838], [1.52, 1.191, 2.21], [1.275, -0.081, 1.698], [0.151, -0.441, 1.079], [-0.968, -0.719, 0.519], [-1.213, -0.7, -1.003], [-2.314, -0.969, -1.672], [-1.947, -0.659, -3.03], [-0.703, -0.216, -2.984], [-0.212, -0.234, -1.696], [3.471, 0.772, 2.987], [2.866, 2.549, 3.177], [0.821, 1.978, 2.051], [2.015, -0.856, 1.846], [-1.806, -1.118, 1.092], [-3.227, -1.381, -1.317], [-2.555, -0.77, -3.969], [0.031, 0.097, -3.749]],
 "forces": [[0.134, -2.012, -0.481], [1.978, 2.455, 1.208], [-1.281, -2.299, -0.988], [1.971, 0.864, 1.113], [-2.092, -1.091, -2.605], [0.779, 0.107, 6.209], [-1.0, -0.384, -1.843], [-2.289, -0.598, -1.552], [2.837, 0.909, -1.151], [0.573, 0.477, -2.046], [-0.844, 1.021, -0.074], [-0.027, 0.298, 0.127], [-0.731, 0.248, -0.159], [0.188, -0.036, 0.029], [0.189, 0.187, -0.023], [-0.329, -0.054, 0.236], [0.744, 0.155, 1.324], [-0.798, -0.242, 0.679]]}

**C[Si](C)(C)c1ccc(CF)s1**

Energy above the relaxed shape: 0.991 eV

{"atoms": ["C", "Si", "C", "C", "C", "C", "C", "C", "C", "F", "S", "H", "H", "H", "H", "H", "H", "H", "H", "H", "H", "H", "H", "H"],
 "positions": [[2.158, 0.409, -1.718], [0.361, 0.756, -1.359], [0.124, 2.578, -1.041], [-0.723, 0.192, -2.767], [-0.148, -0.207, 0.158], [-1.266, -0.994, 0.329], [-1.37, -1.566, 1.622], [-0.328, -1.218, 2.44], [-0.116, -1.615, 3.855], [-0.477, -0.583, 4.719], [0.771, -0.192, 1.61], [2.79, 0.714, -0.883], [2.489, 0.956, -2.603], [2.327, -0.654, -1.892], [0.702, 2.901, -0.173], [-1.237, 2.879, -0.788], [0.45, 3.17, -1.899], [-1.776, 0.385, -2.556], [-0.466, 0.726, -3.681], [-0.605, -0.875, -2.956], [-1.99, -1.157, -0.456], [-2.176, -2.211, 1.943], [0.926, -1.849, 4.06], [-0.736, -2.476, 4.095]],
 "forces": [[0.036, 0.09, -0.002], [-0.304, -0.065, 0.035], [-3.535, 0.735, 0.638], [0.012, -0.009, 0.028], [-0.005, -0.02, -0.008], [0.027, 0.017, -0.021], [0.014, -0.003, 0.028], [0.005, 0.011, -0.042], [0.008, 0.019, -0.003], [-0.002, -0.003, 0.005], [-0.011, -0.004, 0.02], [0.004, -0.007, -0.002], [0.003, -0.013, 0.013], [-0.027, -0.004, 0.001], [-0.265, 0.094, 0.086], [4.316, -0.933, -0.796], [-0.279, 0.094, 0.037], [0.001, 0.012, 0.008], [0.006, 0.011, -0.025], [0.01, -0.013, -0.01], [-0.001, 0.002, 0.006], [0.0, 0.002, -0.001], [0.008, -0.001, 0.001], [-0.019, -0.016, 0.006]]}

**CC#C[C@](N)(O)CS(C)(=O)=O**

Energy above the relaxed shape: 9.971 eV

{"atoms": ["C", "C", "C", "C", "N", "O", "C", "S", "C", "O", "O", "H", "H", "H", "H", "H", "H", "H", "H", "H", "H", "H"],
 "positions": [[2.228, -2.626, -0.463], [1.436, -1.49, 0.307], [0.645, -0.628, 0.701], [-0.409, 0.047, 1.453], [0.745, 1.171, 2.361], [-1.419, -0.209, 2.083], [-0.604, 1.534, 0.426], [-1.56, 1.165, -0.951], [-0.407, 0.398, -2.291], [-2.356, 2.082, -1.463], [-2.515, -0.336, -0.596], [2.916, -2.71, 0.177], [1.601, -3.273, -0.535], [2.401, -2.142, -1.5], [0.089, 1.448, 3.079], [1.111, 0.416, 2.819], [-2.101, -0.521, 1.282], [0.183, 2.041, -0.116], [-1.451, 2.148, 0.993], [-1.183, 0.144, -3.231], [0.013, 1.427, -2.491], [0.068, -0.211, -1.766]],
 "forces": [[-0.224, 12.331, -3.533], [-0.824, 0.02, -1.02], [-0.262, -3.104, 0.514], [9.243, 8.702, -4.092], [-3.16, -0.523, -1.677], [-6.301, -3.445, 0.098], [-3.363, -0.698, 1.224], [1.435, -15.867, 2.26], [-7.543, 8.497, -4.816], [-5.865, 8.499, -3.99], [3.467, 4.759, 0.422], [6.254, -1.675, 3.804], [-6.844, -8.205, -0.835], [0.503, -1.123, 1.836], [-0.496, 0.782, 0.237], [2.272, -2.442, 1.655], [0.916, 0.725, 1.33], [0.936, 0.423, 1.226], [2.339, -0.649, -0.782], [2.308, 0.211, 2.977], [0.716, -1.533, -0.446], [4.492, -5.687, 3.605]]}

**CSCC[C@H](Cl)C(F)F**

Energy above the relaxed shape: 1.504 eV

{"atoms": ["C", "S", "C", "C", "C", "Cl", "C", "F", "F", "H", "H", "H", "H", "H", "H", "H", "H", "H"],
 "positions": [[-0.946, -2.505, 0.613], [-1.785, -1.311, -0.444], [-0.369, -0.682, -1.371], [0.609, 0.149, -0.551], [-0.011, 1.401, 0.035], [-0.508, 2.523, -1.263], [0.953, 2.147, 0.932], [1.371, 1.306, 1.918], [0.15, 3.496, 1.718], [-1.719, -3.05, 1.147], [-0.296, -2.02, 1.338], [-0.372, -3.206, 0.009], [0.151, -1.526, -1.824], [-0.791, -0.083, -2.176], [1.003, -0.445, 0.274], [1.455, 0.431, -1.183], [-0.906, 1.165, 0.607], [1.829, 2.522, 0.404]],
 "forces": [[0.033, -0.003, -0.023], [0.021, 0.012, -0.003], [-0.104, 0.039, 0.005], [0.28, -0.027, 0.094], [-0.568, 0.899, 0.425], [0.031, -0.035, 0.044], [-1.036, 1.027, 1.772], [-0.602, 1.237, -0.472], [2.287, -3.863, -2.263], [-0.012, 0.001, 0.009], [-0.009, -0.002, 0.005], [-0.014, 0.002, 0.012], [0.031, 0.015, 0.019], [-0.001, -0.001, -0.001], [0.003, -0.028, -0.009], [0.004, -0.004, -0.007], [-0.026, -0.05, -0.027], [-0.317, 0.78, 0.42]]}

**COS(=O)(=O)OCC1CC1**

Energy above the relaxed shape: 1.527 eV

{"atoms": ["C", "O", "S", "O", "O", "O", "C", "C", "C", "C", "H", "H", "H", "H", "H", "H", "H", "H", "H", "H"],
 "positions": [[0.854, -1.765, 1.709], [-0.387, -1.007, 1.621], [-1.545, -1.43, 0.632], [-2.629, -0.722, 0.972], [-1.557, -2.975, 0.628], [-0.854, -1.05, -0.732], [-0.908, 0.324, -1.197], [-0.017, 1.242, -0.385], [0.66, 2.365, -1.154], [1.452, 1.187, -0.558], [0.64, -2.769, 1.951], [1.297, -1.708, 0.753], [1.352, -1.234, 2.446], [-0.599, 0.185, -2.191], [-2.023, 0.594, -1.131], [-0.474, 1.375, 0.608], [0.649, 3.272, -0.596], [0.444, 2.487, -2.146], [1.977, 1.401, 0.245], [1.719, 0.455, -1.249]],
 "forces": [[-2.088, 0.47, -1.149], [-0.781, 0.24, 0.432], [7.27, -10.075, -0.934], [-5.223, 3.907, 1.064], [-0.199, 5.701, -0.236], [-0.673, -0.548, 0.363], [-1.595, 0.307, 1.62], [-1.85, -0.257, -0.124], [-0.04, -1.03, 3.305], [-3.484, 0.648, -3.405], [-0.218, -1.04, 0.44], [0.895, 0.032, -0.913], [1.252, 0.625, 1.24], [0.333, 0.314, -1.367], [1.73, 0.094, -0.301], [0.671, 0.483, -0.507], [0.405, 0.534, 0.182], [-0.207, -0.117, -2.346], [2.741, 0.666, 3.389], [1.062, -0.953, -0.756]]}